# Computed conformers (isolated molecules, atoms numbered as in the SMILES, hydrogens last, machine-learned potential, ±0.1 kcal/mol)

## C[C@@H](Cl)CCC(N)=O

conformer  shape                                                                     ΔE (kcal/mol)
1          C1-C2-C4-C5 176°; C2-C4-C5-C6 -66°; C4-C5-C6-N7 161°; C5-C6-N7-H17 -180°  0.00
2          C1-C2-C4-C5 177°; C2-C4-C5-C6 -173°; C4-C5-C6-N7 -151°; C5-C6-N7-H17 6°   1.20
3          C1-C2-C4-C5 -55°; C2-C4-C5-C6 82°; C4-C5-C6-N7 -153°; C5-C6-N7-H17 -3°    1.27
4          C1-C2-C4-C5 -59°; C2-C4-C5-C6 -178°; C4-C5-C6-N7 165°; C5-C6-N7-H17 -11°  2.07
5          C1-C2-C4-C5 59°; C2-C4-C5-C6 63°; C4-C5-C6-N7 -162°; C5-C6-N7-H17 -9°     2.13

## C[C@@H](Cl)CCC1CC1

conformer  shape                                                  ΔE (kcal/mol)
1          C1-C2-C4-C5 177°; C2-C4-C5-C6 -62°; C4-C5-C6-C7 90°    0.00
2          C1-C2-C4-C5 179°; C2-C4-C5-C6 -57°; C4-C5-C6-C7 -148°  0.42
3          C1-C2-C4-C5 175°; C2-C4-C5-C6 -177°; C4-C5-C6-C7 154°  0.48
4          C1-C2-C4-C5 -58°; C2-C4-C5-C6 -176°; C4-C5-C6-C7 152°  1.06
5          C1-C2-C4-C5 64°; C2-C4-C5-C6 175°; C4-C5-C6-C7 -155°   1.09

## C[C@@H](Cl)CCN(C)C

conformer  shape                                                   ΔE (kcal/mol)
1          C1-C2-C4-C5 175°; C2-C4-C5-N6 -58°; C4-C5-N6-C7 -71°    0.00
2          C1-C2-C4-C5 60°; C2-C4-C5-N6 51°; C4-C5-N6-C7 66°       0.25
3          C1-C2-C4-C5 176°; C2-C4-C5-N6 -180°; C4-C5-N6-C7 -167°  1.12
4          C1-C2-C4-C5 80°; C2-C4-C5-N6 -64°; C4-C5-N6-C7 172°     1.69
5          C1-C2-C4-C5 64°; C2-C4-C5-N6 165°; C4-C5-N6-C7 67°      1.80

## C[C@@H](Cl)CCS

conformer  shape                                                    ΔE (kcal/mol)
1          C1-C2-C4-C5 -179°; C2-C4-C5-S6 -59°; C4-C5-S6-H15 80°    0.00
2          C1-C2-C4-C5 176°; C2-C4-C5-S6 -175°; C4-C5-S6-H15 -66°   0.91
3          C1-C2-C4-C5 176°; C2-C4-C5-S6 -67°; C4-C5-S6-H15 167°    1.26
4          C1-C2-C4-C5 62°; C2-C4-C5-S6 58°; C4-C5-S6-H15 60°       1.37
5          C1-C2-C4-C5 176°; C2-C4-C5-S6 -175°; C4-C5-S6-H15 -177°  1.54

## C[C@@H](F)CCBr

conformer  shape                                  ΔE (kcal/mol)
1          C1-C2-C4-C5 180°; C2-C4-C5-Br6 -69°    0.00
2          C1-C2-C4-C5 -179°; C2-C4-C5-Br6 -178°  0.66
3          C1-C2-C4-C5 60°; C2-C4-C5-Br6 61°      1.08
4          C1-C2-C4-C5 -60°; C2-C4-C5-Br6 -178°   1.52
5          C1-C2-C4-C5 -57°; C2-C4-C5-Br6 88°     2.26

## C[C@@H](F)CCC=O

conformer  shape                                                  ΔE (kcal/mol)
1          C1-C2-C4-C5 -179°; C2-C4-C5-C6 -72°; C4-C5-C6-O7 -3°   0.00
2          C1-C2-C4-C5 -57°; C2-C4-C5-C6 90°; C4-C5-C6-O7 5°      1.24
3          C1-C2-C4-C5 -61°; C2-C4-C5-C6 -177°; C4-C5-C6-O7 -2°   1.32
4          C1-C2-C4-C5 -180°; C2-C4-C5-C6 174°; C4-C5-C6-O7 118°  1.62
5          C1-C2-C4-C5 59°; C2-C4-C5-C6 66°; C4-C5-C6-O7 2°       1.84